## Electron affinities of radicals, computed (gas phase, 298.15 K, ±3 kJ/mol)

radical: anion | electron affinity (kJ/mol)
- CC(=O)[CH]NC(=O)c1cccc(C2CC2)c1: CC(=O)[CH-]NC(=O)c1cccc(C2CC2)c1 | 187.4
- CC(=O)[CH]NC(=O)c1cccc(C(C)C)c1: CC(=O)[CH-]NC(=O)c1cccc(C(C)C)c1 | 187.9
- CC(=O)[CH]NC(=O)c1cccc(CO)c1: CC(=O)[CH-]NC(=O)c1cccc(CO)c1 | 196.9
- CC(=O)[CH]NC(=O)c1cccc(C(F)(F)F)c1: CC(=O)[CH-]NC(=O)c1cccc(C(F)(F)F)c1 | 211.3
- [CH2]C(=O)CNC(=O)c1cccc(C2CC2)c1: [CH2-]C(=O)CNC(=O)c1cccc(C2CC2)c1 | 235.7
- [CH2]C(=O)CNC(=O)c1cccc(C(C)C)c1: [CH2-]C(=O)CNC(=O)c1cccc(C(C)C)c1 | 236.7
- [CH2]C(=O)CNC(=O)c1cccc(CO)c1: [CH2-]C(=O)CNC(=O)c1cccc(CO)c1 | 242.6
- CC(=O)CNC(=O)c1cccc(C[O])c1: CC(=O)CNC(=O)c1cccc(C[O-])c1 | 245.0
- [CH2]C(=O)CNC(=O)c1cccc(C(F)(F)F)c1: [CH2-]C(=O)CNC(=O)c1cccc(C(F)(F)F)c1 | 253.7
- [CH2]C(=O)CNC(=O)c1cccc(C=O)c1: [CH2-]C(=O)CNC(=O)c1cccc(C=O)c1 | 253.8
- [CH2]C(=O)CNC(=O)c1cccc(C(N)=O)c1: [CH2-]C(=O)CNC(=O)c1cccc(C(N)=O)c1 | 275.2
- CC(=O)C[N]C(=O)c1cccc(C(C)C)c1: CC(=O)C[N-]C(=O)c1cccc(C(C)C)c1 | 318.5
- CC(=O)C[N]C(=O)c1cccc(C2CC2)c1: CC(=O)C[N-]C(=O)c1cccc(C2CC2)c1 | 323.1
- CC(=O)CNC(=O)c1cccc(C([NH])=O)c1: CC(=O)CNC(=O)c1cccc(C([NH-])=O)c1 | 326.0
- CC(=O)C[N]C(=O)c1cccc(CO)c1: CC(=O)C[N-]C(=O)c1cccc(CO)c1 | 331.1
- CC(=O)C[N]C(=O)c1cccc(C(N)=O)c1: CC(=O)C[N-]C(=O)c1cccc(C(N)=O)c1 | 344.1
- CC(=O)C[N]C(=O)c1cccc(C(F)(F)F)c1: CC(=O)C[N-]C(=O)c1cccc(C(F)(F)F)c1 | 346.4
- CC(=O)C[N]C(=O)c1cccc(C=O)c1: CC(=O)C[N-]C(=O)c1cccc(C=O)c1 | 347.9